# Calculated vibrations (isolated molecules, harmonic)

## CC(=O)N[C@H](O)/C=C/C(F)(F)F, C6H8F3NO2

Harmonic vibrations (cm^-1): 16, 30, 58, 72, 109, 125, 166, 200, 251, 302, 387, 407, 444, 464, 516, 537, 557, 580, 611, 632, 697, 729, 855, 884, 946, 992, 1006, 1023, 1063, 1109, 1145, 1183, 1187, 1248, 1269, 1297, 1323, 1352, 1393, 1411, 1441, 1481, 1495, 1537, 1738, 1750, 3044, 3062, 3148, 3152, 3192, 3223, 3635, 3773
Zero-point energy: 384 kJ/mol
Entropy at 298.15 K (vibrations below 60 cm^-1 counted as 60): 472.3 J/(mol K)
Rotational constants (GHz): 2.393, 0.342, 0.324

## CC(=S)Cc1ccc(C)cc1, C10H12S

Harmonic vibrations (cm^-1): 21, 28, 43, 69, 135, 169, 240, 318, 344, 386, 392, 413, 442, 490, 569, 651, 707, 745, 762, 829, 846, 854, 915, 962, 986, 996, 1011, 1024, 1041, 1065, 1119, 1140, 1203, 1221, 1229, 1245, 1286, 1324, 1340, 1352, 1398, 1418, 1444, 1475, 1487, 1491, 1497, 1502, 1554, 1623, 1663, 3027, 3039, 3040, 3091, 3106, 3117, 3128, 3160, 3164, 3168, 3181, 3185
Zero-point energy: 502 kJ/mol
Entropy at 298.15 K (vibrations below 60 cm^-1 counted as 60): 448.4 J/(mol K)
Rotational constants (GHz): 2.298, 0.476, 0.437

## COC[C@H]1CC(=O)OC1=O, C6H8O4

Harmonic vibrations (cm^-1): 26, 70, 106, 146, 180, 220, 291, 332, 409, 503, 553, 586, 632, 654, 767, 800, 912, 943, 949, 1013, 1057, 1110, 1128, 1174, 1187, 1196, 1236, 1244, 1275, 1297, 1337, 1352, 1414, 1462, 1483, 1502, 1511, 1527, 1845, 1917, 2994, 3008, 3044, 3070, 3088, 3105, 3147, 3154
Zero-point energy: 371 kJ/mol
Entropy at 298.15 K (vibrations below 60 cm^-1 counted as 60): 405.3 J/(mol K)
Rotational constants (GHz): 1.879, 1.099, 0.890